**Electron affinities of radicals, calculated (gas phase, 298.15 K, from a machine-learned potential, ±2 kJ/mol)**

radical: anion | electron affinity (kJ/mol)
CC(=O)NC1CO[C](C(N)=O)C1: CC(=O)NC1CO[C-](C(N)=O)C1 | 130.9
O=CCCC(=O)[C]1CO1: O=CCCC(=O)[C-]1CO1 | 165.7
[CH2]C(=O)NC1COC(C(N)=O)C1: [CH2-]C(=O)NC1COC(C(N)=O)C1 | 172.6
[CH2]C(=O)Nc1cccc2ccc(F)cc12: [CH2-]C(=O)Nc1cccc2ccc(F)cc12 | 202.0
O=C[CH]CC(=O)C1CO1: O=C[CH-]CC(=O)C1CO1 | 231.6
O=CC[CH]C(=O)C1CO1: O=CC[CH-]C(=O)C1CO1 | 231.6
CC(=O)[N]c1cccc2ccc(F)cc12: CC(=O)[N-]c1cccc2ccc(F)cc12 | 268.3
CC(=O)[N]C1COC(C(N)=O)C1: CC(=O)[N-]C1COC(C(N)=O)C1 | 302.4
CC(=O)NC1COC(C([NH])=O)C1: CC(=O)NC1COC(C([NH-])=O)C1 | 349.0